## Proton affinities, computed (isolated molecules, 298.15 K, from a machine-learned potential, ±2 kJ/mol)

### COCC(O)CC(C)C

| ion formed | atom | proton affinity (kJ/mol) |
| --- | --- | --- |
| C[OH+]CC(O)CC(C)C | O | 847 |
| COCC([OH2+])CC(C)C | O | 838 |

### COCC(O)CCO

| ion formed | atom | proton affinity (kJ/mol) |
| --- | --- | --- |
| C[OH+]CC(O)CCO | O | 893 |
| COCC([OH2+])CCO | O | 891 |
| COCC(O)CC[OH2+] | O | 886 |

### COCC(O)CN(C)C

| ion formed | atom | proton affinity (kJ/mol) |
| --- | --- | --- |
| COCC(O)C[NH+](C)C | N | 992 |